Bond strengths (calculated, gas phase, 298.15 K, some bonds left out, from a machine-learned potential, ±1.9 kJ/mol)

COC=CC=CSC:

bond	radicals formed	bond dissociation enthalpy (kJ/mol)
C-O	methyl radical, [CH3] + CSC=CC=C[O]	213
C-O	methoxy radical, C[O] + [CH]=CC=CSC	420
C-C	[CH]=COC + [CH]=CSC	495
C-S	[CH]=CC=COC + C[S]	361
C-S	COC=CC=C[S] + methyl radical, [CH3]	258
C-H	[CH2]OC=CC=CSC + hydrogen atom, [H]	412
C-H	CO[C]=CC=CSC + hydrogen atom, [H]	461
C-H	COC=[C]C=CSC + hydrogen atom, [H]	421
C-H	COC=C[C]=CSC + hydrogen atom, [H]	437
C-H	COC=CC=[C]SC + hydrogen atom, [H]	433
C-H	[CH2]SC=CC=COC + hydrogen atom, [H]	392

CC1CS1:

bond	radicals formed	bond dissociation enthalpy (kJ/mol)
C-C	methyl radical, [CH3] + [CH]1CS1	388
C-H	C[C]1CS1 + hydrogen atom, [H]	419
C-H	CC1[CH]S1 + hydrogen atom, [H]	423

CC#CC(C)CC=O:

bond	radicals formed	bond dissociation enthalpy (kJ/mol)
C-C	methyl radical, [CH3] + [C]#CC(C)CC=O	524
C-C	[C]#CC + C[CH]CC=O	512
C-C	CC#C[CH]CC=O + methyl radical, [CH3]	327
C-C	CC#C[CH]C + [CH2]C=O	295
C-C	[CH2]C(C)C#CC + formyl radical, [CH]=O	354
C-H	[CH2]C#CC(C)CC=O + hydrogen atom, [H]	381
C-H	CC#C[C](C)CC=O + hydrogen atom, [H]	363
C-H	[CH2]C(C#CC)CC=O + hydrogen atom, [H]	429
C-H	CC#CC(C)[CH]C=O + hydrogen atom, [H]	383
C-H	CC#CC(C)C[C]=O + hydrogen atom, [H]	373